**Computed vibrations (gas phase, harmonic)**

COCC(CC(N)=O)(OC)OC, C7H15NO4

Frequencies (harmonic, cm-1): 44, 66, 88, 96, 110, 142, 152, 193, 199, 225, 231, 277, 293, 341, 365, 371, 405, 424, 439, 527, 580, 616, 671, 723, 795, 873, 907, 977, 996, 1057, 1088, 1106, 1151, 1164, 1181, 1182, 1186, 1191, 1212, 1230, 1241, 1245, 1270, 1302, 1367, 1391, 1425, 1467, 1470, 1480, 1484, 1500, 1505, 1511, 1512, 1520, 1527, 1535, 1625, 1757, 2997, 3007, 3035, 3036, 3047, 3056, 3068, 3111, 3113, 3137, 3146, 3146, 3149, 3577, 3719
Zero-point energy: 606 kJ/mol
Entropy at 298.15 K (vibrations below 60 cm^-1 counted as 60): 493.3 J/(mol K)
Rotational constants (GHz): 1.294, 0.631, 0.568

COCC(CCC(=O)O)(OC)OC, C8H16O5

Frequencies (harmonic, cm-1): 15, 53, 58, 85, 93, 110, 128, 144, 176, 190, 214, 225, 252, 325, 348, 362, 376, 394, 431, 459, 566, 583, 630, 640, 725, 781, 822, 894, 939, 969, 1003, 1053, 1083, 1099, 1117, 1154, 1166, 1176, 1183, 1186, 1190, 1205, 1226, 1236, 1242, 1250, 1283, 1324, 1329, 1382, 1415, 1433, 1466, 1474, 1482, 1489, 1493, 1499, 1506, 1511, 1513, 1519, 1525, 1542, 1822, 2994, 3016, 3024, 3026, 3049, 3057, 3067, 3086, 3096, 3097, 3126, 3139, 3143, 3144, 3145, 3760
Zero-point energy: 649 kJ/mol
Entropy at 298.15 K (vibrations below 60 cm^-1 counted as 60): 519.4 J/(mol K)
Rotational constants (GHz): 1.070, 0.612, 0.472

COCC(CCCl)(OC)OC, C7H15ClO3

Frequencies (harmonic, cm-1): 49, 81, 98, 103, 108, 115, 130, 177, 180, 213, 242, 258, 292, 320, 371, 398, 421, 490, 550, 659, 748, 772, 808, 895, 962, 967, 1075, 1083, 1096, 1112, 1159, 1166, 1183, 1186, 1187, 1203, 1207, 1228, 1238, 1288, 1298, 1334, 1346, 1387, 1417, 1468, 1476, 1479, 1481, 1494, 1498, 1502, 1508, 1512, 1518, 1521, 1527, 3016, 3021, 3032, 3032, 3072, 3090, 3099, 3101, 3103, 3106, 3128, 3143, 3145, 3147, 3173
Zero-point energy: 586 kJ/mol
Entropy at 298.15 K (vibrations below 60 cm^-1 counted as 60): 488.9 J/(mol K)
Rotational constants (GHz): 1.059, 0.613, 0.513

COCC(CCF)(OC)OC, C7H15FO3

Frequencies (harmonic, cm-1): 42, 67, 99, 109, 119, 131, 161, 194, 197, 236, 252, 273, 322, 359, 371, 382, 432, 496, 597, 632, 765, 859, 913, 958, 992, 1022, 1072, 1099, 1118, 1138, 1171, 1178, 1183, 1187, 1193, 1204, 1226, 1238, 1249, 1281, 1304, 1331, 1402, 1430, 1434, 1464, 1468, 1478, 1484, 1501, 1505, 1508, 1511, 1516, 1519, 1525, 1536, 2996, 3014, 3022, 3028, 3055, 3063, 3072, 3073, 3096, 3099, 3118, 3130, 3142, 3143, 3145
Zero-point energy: 590 kJ/mol
Entropy at 298.15 K (vibrations below 60 cm^-1 counted as 60): 476.3 J/(mol K)
Rotational constants (GHz): 1.168, 1.015, 0.641

COCC(N)(OC)OC, C5H13NO3

Frequencies (harmonic, cm-1): 69, 71, 95, 102, 141, 175, 221, 232, 244, 284, 304, 365, 394, 416, 490, 596, 676, 799, 869, 923, 994, 1029, 1096, 1126, 1166, 1184, 1186, 1189, 1205, 1214, 1224, 1237, 1266, 1293, 1337, 1430, 1468, 1479, 1481, 1493, 1500, 1504, 1510, 1520, 1524, 1530, 1644, 2990, 2997, 3025, 3044, 3048, 3054, 3097, 3123, 3144, 3146, 3153, 3523, 3618
Zero-point energy: 504 kJ/mol
Entropy at 298.15 K (vibrations below 60 cm^-1 counted as 60): 437.8 J/(mol K)
Rotational constants (GHz): 2.339, 1.108, 0.965

COCC(OC)(OC)C(=O)O, C6H12O5

Frequencies (harmonic, cm-1): 48, 68, 83, 101, 114, 131, 165, 185, 211, 232, 252, 320, 340, 350, 386, 422, 496, 612, 699, 720, 766, 782, 919, 985, 1059, 1096, 1114, 1137, 1165, 1186, 1190, 1191, 1208, 1232, 1239, 1256, 1277, 1302, 1411, 1437, 1476, 1481, 1486, 1500, 1501, 1505, 1508, 1513, 1520, 1524, 1848, 2992, 3001, 3028, 3058, 3062, 3065, 3098, 3146, 3152, 3157, 3161, 3668
Zero-point energy: 498 kJ/mol
Entropy at 298.15 K (vibrations below 60 cm^-1 counted as 60): 471.3 J/(mol K)
Rotational constants (GHz): 1.453, 0.850, 0.746